Calculated electron affinities of radicals (isolated molecules, 298.15 K, ±0.5 kcal/mol):

radical	anion	electron affinity (kcal/mol)
O=CCNC(=O)[CH]CO	O=CCNC(=O)[CH-]CO	44.1
O=C[CH]NC(=O)CCO	O=C[CH-]NC(=O)CCO	49.4
O=C([CH]Cl)Cc1ccccc1	O=C([CH-]Cl)Cc1ccccc1	49.9
C=COCC=CC[O]	C=COCC=CC[O-]	52.6
O=C([CH]c1ccccc1)CCl	O=C([CH-]c1ccccc1)CCl	54.7
CC(C)C([N]c1nccnn1)c1ccccc1	CC(C)C([N-]c1nccnn1)c1ccccc1	65.1
O=CC[N]C(=O)CCO	O=CC[N-]C(=O)CCO	77.0